Reaction energies, computed (gas phase, 298.15 K, machine-learned potential, ±0.02 eV)

reaction: type | ΔH (eV)
C=CC(C)CCC1CC1 + hydrogen bromide, Br → CC(Br)C(C)CCC1CC1: addition of hydrogen bromide to the C=C bond | -0.838
CC(C)C1CCCS1 + methane, C → ethane, CC + CCC1CCCS1: exchange of groups with methane | 0.182
C#CCC=NCF + methane, C → ethylacetylene, C#CCC + C=NCF: exchange of groups with methane | 0.283
CCN=CCC(N)=O + hydrogen, [H][H] → CCNCCC(N)=O: hydrogenation of the C=N bond | -0.906
CC(Cl)O[N+](=O)[O-] + water, O → CC(O)Cl + nitric acid, O[N+](=O)[O-]: hydrolysis of the nitrate | 0.056
C#CCCCCCCO + chlorine, ClCl → C#CCCCCCC(O)Cl + hydrogen chloride, Cl: chlorination of a saturated carbon | -1.524
C=CCC#CCC=O + water, O → C=CCC#CCC(O)O: hydration of the carbonyl group | -0.395
CCCC(O)SC → CCC=CSC + water, O: loss of water | 0.468
C#CCSCC=O + hydrogen peroxide, OO → C#CCSCC(=O)O + water, O: oxidation of the C(=O)-H group with hydrogen peroxide | -3.784
COC(O)(CF)CCF + methane, C → CCF + COC(O)CCF: exchange of groups with methane | 0.210
CCc1ccc(Br)o1 + chlorine, ClCl → CCc1cc(Cl)c(Br)o1 + hydrogen chloride, Cl: chlorination of the aromatic ring | -1.124